## Computed bond dissociation enthalpy by substituent (gas phase, 298.15 K, ±0.5 kcal/mol)

{"substituent": "methoxymethyl", "molecule": "COCC1=CC1c1ccco1", "product": "COCC1=C[C]1c1ccco1 + [H]", "bond_dissociation_enthalpy_kcal_per_mol": 92.2}
{"substituent": "4-nitrophenyl", "molecule": "O=[N+]([O-])c1ccc(C2=CC2c2ccco2)cc1", "product": "O=[N+]([O-])c1ccc(C2=C[C]2c2ccco2)cc1 + [H]", "bond_dissociation_enthalpy_kcal_per_mol": 86.9}
{"substituent": "H", "molecule": "C1=CC1c1ccco1", "product": "C1=C[C]1c1ccco1 + [H]", "bond_dissociation_enthalpy_kcal_per_mol": 93.2}
{"substituent": "2-hydroxyethyl", "molecule": "OCCC1=CC1c1ccco1", "product": "OCCC1=C[C]1c1ccco1 + [H]", "bond_dissociation_enthalpy_kcal_per_mol": 92.1}
{"substituent": "amino", "molecule": "NC1=CC1c1ccco1", "product": "NC1=C[C]1c1ccco1 + [H]", "bond_dissociation_enthalpy_kcal_per_mol": 88.0}
{"substituent": "methoxy", "molecule": "COC1=CC1c1ccco1", "product": "COC1=C[C]1c1ccco1 + [H]", "bond_dissociation_enthalpy_kcal_per_mol": 89.7}

{"substituent": "acetoxy", "molecule": "CC(=O)CC(N)COC(C)=O", "product": "CC(=O)C[CH]N + [CH2]OC(C)=O", "bond_dissociation_enthalpy_kcal_per_mol": 83.3}
{"substituent": "bromo", "molecule": "CC(=O)CC(N)CBr", "product": "CC(=O)C[CH]N + [CH2]Br", "bond_dissociation_enthalpy_kcal_per_mol": 83.4}
{"substituent": "chloro", "molecule": "CC(=O)CC(N)CCl", "product": "CC(=O)C[CH]N + [CH2]Cl", "bond_dissociation_enthalpy_kcal_per_mol": 82.4}
{"substituent": "acetyl", "molecule": "CC(=O)CC(N)CC(C)=O", "product": "[CH2]C(C)=O + CC(=O)C[CH]N", "bond_dissociation_enthalpy_kcal_per_mol": 77.4}
{"substituent": "cyano", "molecule": "CC(=O)CC(N)CC#N", "product": "CC(=O)C[CH]N + [CH2]C#N", "bond_dissociation_enthalpy_kcal_per_mol": 77.1}
{"substituent": "aminomethyl", "molecule": "CC(=O)CC(N)CCN", "product": "CC(=O)C[CH]N + [CH2]CN", "bond_dissociation_enthalpy_kcal_per_mol": 82.2}
{"substituent": "methoxy", "molecule": "COCC(N)CC(C)=O", "product": "[CH2]OC + CC(=O)C[CH]N", "bond_dissociation_enthalpy_kcal_per_mol": 80.1}
{"substituent": "vinyl", "molecule": "C=CCC(N)CC(C)=O", "product": "[CH2]C=C + CC(=O)C[CH]N", "bond_dissociation_enthalpy_kcal_per_mol": 68.6}

{"substituent": "phenyl", "molecule": "CC(=O)CCC(C(=O)O)c1ccccc1", "product": "CC(=O)CCC(C([O])=O)c1ccccc1 + [H]", "bond_dissociation_enthalpy_kcal_per_mol": 109.7}
{"substituent": "aminomethyl", "molecule": "CC(=O)CCC(CN)C(=O)O", "product": "CC(=O)CCC(CN)C([O])=O + [H]", "bond_dissociation_enthalpy_kcal_per_mol": 111.5}
{"substituent": "methyl", "molecule": "CC(=O)CCC(C)C(=O)O", "product": "CC(=O)CCC(C)C([O])=O + [H]", "bond_dissociation_enthalpy_kcal_per_mol": 109.1}
{"substituent": "4-cyanophenyl", "molecule": "CC(=O)CCC(C(=O)O)c1ccc(C#N)cc1", "product": "CC(=O)CCC(C([O])=O)c1ccc(C#N)cc1 + [H]", "bond_dissociation_enthalpy_kcal_per_mol": 110.2}
{"substituent": "isopropyl", "molecule": "CC(=O)CCC(C(=O)O)C(C)C", "product": "CC(=O)CCC(C([O])=O)C(C)C + [H]", "bond_dissociation_enthalpy_kcal_per_mol": 108.5}
{"substituent": "H", "molecule": "CC(=O)CCCC(=O)O", "product": "CC(=O)CCCC([O])=O + [H]", "bond_dissociation_enthalpy_kcal_per_mol": 109.7}